## Calculated bonds broken and formed (isolated molecules, 298.15 K, bond dissociation enthalpies in kcal/mol, ±0.6 kcal/mol)

C=CC(O)(C#N)Cc1ccccc1 + Cl → C=CC(O)(C#N)Cc1ccccc1Cl + [H][H]: ΔH 15.0 kcal/mol
  broken: C-H in C=CC(O)(C#N)Cc1ccccc1 113.4, Cl-H in Cl 103.0
  formed: C-Cl in C=CC(O)(C#N)Cc1ccccc1Cl 97.3, H-H in [H][H] 104.1